Geometry, computed (isolated molecules, Å, at the energy minimum)

31
C12H13N3O2S
S -4.0806 -0.6275 -0.4333
H 1.7099 1.7334 1.2377
C 3.4939 -0.2634 0.9221
N -2.6157 0.0318 -3.9657
H 3.1303 0.1147 -0.0344
C -4.1675 -0.3473 -2.1099
H 3.8083 -1.2967 0.7762
C -0.3050 0.0006 -3.2362
H 0.9983 -0.9353 0.5271
O -1.6673 -0.7897 0.7339
H 1.1437 -1.9645 1.9455
H 2.7832 -0.5386 2.9322
N 0.6407 0.9954 2.9415
C -1.0034 0.3148 1.2340
C -2.3776 -0.5830 -0.4125
C 1.8810 1.2429 2.2058
C -0.0132 -0.1267 2.2850
C -1.8654 -0.3426 -1.6676
H 0.7284 0.0998 -3.5450
H -1.0608 0.3236 -5.2552
C -2.9049 -0.2078 -2.6462
H -0.5597 -0.7389 3.0040
C 2.4083 -0.1655 1.9771
O -1.2097 1.4284 0.8564
H -5.1138 -0.3100 -2.6198
N -0.5357 -0.2346 -1.9757
H 2.5561 1.8611 2.7957
H 0.0389 1.8086 2.9393
C -1.3435 0.1315 -4.2273
C 1.1298 -0.9303 1.6107
H 4.3732 0.3158 1.2043

Structure: C[C@H]1CN[C@@H](C(=O)Oc2scc3nccnc23)C1

49
C16H28N3OP
C 1.0395 -2.6418 -1.3980
C 0.8965 1.6810 0.4910
H 0.5906 -1.3278 -3.6003
H 2.5674 3.9568 0.2779
C -0.6060 -3.9058 3.2102
H 2.7845 -0.9567 -2.4053
C 2.2465 -0.4854 -1.5803
H 0.0814 -3.1479 -1.2732
P -1.4685 0.7121 1.6135
H -2.7400 2.5562 2.4851
H 0.0911 3.6619 0.2268
C 0.7370 2.9727 -0.3200
C -0.1483 -2.4030 1.6811
N -1.2799 -2.9558 1.2824
H 1.8288 1.1877 0.2352
C 0.0849 -0.8366 -2.7674
H -2.4513 -4.5109 2.1666
C -0.3159 0.7940 0.1086
H -3.8346 0.2711 1.5427
O 1.6999 -1.0133 1.4940
H 0.6785 2.0702 -2.2756
H -0.9432 -1.1955 -0.3669
H -0.9293 -1.2383 -2.7146
H 1.8980 4.5564 -1.2378
H 1.1323 -2.6591 3.3102
H -1.3704 0.9138 -1.6790
H 1.5024 -3.0003 -2.3179
H -2.1943 2.9078 0.8266
C -1.9047 2.4838 1.7889
H 1.6884 -2.9303 -0.5704
N -0.9561 1.5239 -0.9926
H -2.9558 -0.9331 0.6045
H -0.5691 3.3042 -2.0444
H -0.4932 -4.4910 4.1039
H -1.0722 3.0474 2.2074
C 0.0195 -0.6966 -0.2194
H -3.2438 0.7017 -0.0731
C -0.0268 2.4982 -1.5485
C 2.0528 3.6605 -0.6359
H 0.9384 1.8707 1.5645
H 2.1955 0.5811 -1.7908
H 2.8224 -0.6340 -0.6683
H 0.0348 0.2236 -3.0037
N 0.2949 -2.9532 2.8383
C -3.0217 0.1304 0.8300
C 0.6183 -1.3297 1.0260
C 0.8589 -1.1174 -1.4755
H 2.7140 2.9914 -1.1889
C -1.5721 -3.8952 2.2323

Structure: C[C@H]1CN[C@]([C@H](C(=O)c2ncc[nH]2)C(C)(C)C)(P(C)C)C1

49
C16H28N3OP
H -3.0120 2.1513 0.8452
C -3.2102 1.9531 -0.2098
H -3.6202 -2.7648 1.1900
C 0.9626 -0.6853 -1.9436
H -0.4643 0.3311 -3.2519
H 0.5100 -2.7172 -1.2993
H 1.0532 1.0169 -0.6687
H -0.7465 -0.9742 2.5880
P -1.7141 1.5288 -1.1905
H -1.2461 3.8858 -1.2800
H -2.4404 -1.0840 -0.8651
C 2.4875 -0.8733 -1.9634
C -2.9102 -2.2807 1.8605
H -1.0136 1.6435 1.4474
C 2.4262 0.1082 1.1932
H 1.0647 1.1897 -3.0420
N 3.0926 -0.4279 2.2467
C 0.6017 0.0246 -0.6009
C -1.4402 -0.2256 2.1918
C 0.6092 0.2020 -3.1390
H -0.7642 -1.9728 -2.2791
H -0.5984 3.2405 0.2336
H 3.0039 0.0698 -1.7793
H 0.7272 -2.5120 -3.0402
H 4.5065 2.4256 1.7238
H 2.8748 -1.3250 2.6447
H -3.6335 2.8535 -0.6561
N -0.7088 0.6914 1.3150
N 2.9079 1.2926 0.8662
H 2.7927 -1.2477 -2.9411
C -0.8624 0.2549 -0.1026
H -3.9545 1.1633 -0.2924
C -0.7262 3.0390 -0.8317
O 1.0599 -1.7526 0.9860
H -3.3554 -0.2807 1.2341
C 1.3214 -0.6360 0.5636
C -1.7539 -1.0104 -0.0193
H -1.8718 0.3163 3.0338
C 4.0526 0.4648 2.6219
H 4.7227 0.2834 3.4418
H 0.2587 2.9724 -1.2898
H 2.8178 -1.5966 -1.2165
H -3.3846 -2.1866 2.8379
H -2.0437 -2.9353 1.9651
C 0.3124 -2.0538 -2.1403
C -2.4806 -0.9266 1.3243
H 0.9960 -0.2549 -4.0518
C 3.9238 1.5222 1.7537
H -1.1304 -1.9009 -0.0142

Structure: C[C@H]1CN[C@]([C@@H](C(=O)c2ncc[nH]2)C(C)(C)C)(P(C)C)C1

49
C16H28N3OP
C -2.9732 -0.6641 -0.0144
C 0.7814 1.5107 -0.9503
N 2.1850 3.5174 -0.8174
H -2.1439 1.1937 -0.5616
H -3.2958 -2.4645 2.1153
N 2.9598 1.7628 0.2875
C 0.8216 -0.8684 -1.7473
H 1.3669 -2.9012 -2.1762
H 0.4624 -0.3483 3.1501
C -2.9991 -2.9269 1.1721
H 1.4317 -0.1459 0.1663
H -1.9379 -2.4216 -0.6216
C 0.5968 0.0664 -0.5082
H 3.7382 4.9147 -0.3444
H -1.1879 -1.2758 2.0663
H -1.9388 1.8902 3.4925
C 2.1387 -0.4289 -2.4077
C -2.2181 -1.9447 0.3198
C -0.2809 -0.8069 -2.8048
H -0.1066 -2.0585 0.9420
H -1.2125 -1.2332 -2.4441
H 0.0476 -1.3725 -3.6801
H -3.9029 -3.2618 0.6626
C 1.9843 2.2206 -0.4771
H 0.7820 1.3094 3.6853
H -2.8982 1.4717 2.0791
C -0.9633 -1.3942 1.0046
C -2.0244 1.1878 2.6629
H -2.4009 -3.8079 1.4044
C 3.3496 3.9191 -0.2350
P -0.5040 1.3653 1.6495
H 2.0538 0.5588 -2.8627
H 4.7155 2.7353 1.0269
C -0.6987 -0.0166 0.3576
C 3.8163 2.8183 0.4429
H 1.7728 -2.4097 -0.5319
C 1.0194 -2.3245 -1.3174
H -2.1730 0.1880 3.0733
H 1.7083 0.6417 2.3437
H -0.4835 0.2183 -3.1071
H 2.9577 -0.4048 -1.6872
H 0.0982 -2.7857 -0.9715
O 0.0092 2.1082 -1.6819
N -1.9040 0.2205 -0.4425
H 1.5437 4.0484 -1.3813
C 0.7259 0.6557 2.8142
H -3.5202 -0.3221 0.8755
H -3.6959 -0.8026 -0.8201
H 2.3965 -1.1318 -3.2005

Structure: C[C@H]1CN[C@@]([C@H](C(=O)c2ncc[nH]2)C(C)(C)C)(P(C)C)C1

54
C16H32F3NOSi
H 1.8310 1.4283 -0.2258
H 2.4603 0.5997 2.3473
H -2.4436 -0.5326 -0.3061
C 1.0935 -2.3078 -0.2459
H 2.1912 -1.8872 -2.0098
C 2.7444 -0.5018 -0.4686
H 3.0065 -0.5467 0.5884
C -0.4582 1.8527 2.4116
F 5.0987 -0.5815 -0.7814
H -3.6128 0.7054 -2.0659
C -0.9675 0.4224 -2.4636
H 0.2881 2.5728 -1.5039
H -0.8529 -1.7536 -0.2614
C -0.6095 2.3365 -0.9340
H -2.1543 -0.9601 2.0689
O -4.6734 1.5189 0.9653
H -1.4398 2.1964 2.0908
H 3.0814 -3.9557 -0.8562
H -0.8295 -2.1305 2.0954
C -0.9129 0.8347 -0.9852
H -2.3103 0.9157 0.6702
C 1.5830 0.4767 -0.6958
C 2.3916 -1.9178 -0.9359
H -1.1133 -1.0901 3.4827
H 3.7554 -2.9304 0.4113
C -1.1262 -1.1224 2.3910
Si 0.0601 0.1771 1.7382
C -3.5029 1.1392 -1.0709
C 3.4654 -2.9583 -0.6405
H -5.4888 1.3775 1.4477
F 4.1684 1.3498 -0.8560
H 1.5338 0.6631 -1.7703
H -0.4774 1.7643 3.5010
H -3.3998 2.2180 -1.1940
C 1.6906 -0.1197 2.6313
C 0.1954 0.0125 -0.2083
H 1.2774 -2.3634 0.8395
N 0.0246 -1.3992 -0.6167
C 3.9773 0.0538 -1.1515
H -1.4259 2.9004 -1.3826
H -1.5845 1.1343 -3.0131
H 1.4976 0.0242 3.6975
H 0.8041 -3.3085 -0.5698
H -4.9156 -0.2049 -0.1667
H -0.4741 2.7016 0.0808
H 0.0161 0.4218 -2.9291
H -5.6373 1.2604 -0.8549
H 4.3609 -2.8078 -1.2366
H 0.2724 2.6255 2.1670
F 3.9035 -0.0315 -2.4877
H 2.0946 -1.1235 2.5073
C -4.7786 0.8737 -0.3003
H -1.3873 -0.5727 -2.5894
C -2.2905 0.5506 -0.3553

Structure: C[C@H]1CN[C@@](C(C)(C)CCCO)([Si](C)(C)C)C[C@@H]1C(F)(F)F

36
C13H16ClF2NO2S
C -1.5221 1.1231 0.9014
H -0.1954 -1.6903 -3.1589
C -2.2089 -0.1599 -3.6529
C -0.9125 -1.8730 -2.3571
H -1.4401 -2.7937 -2.6002
C 3.3596 1.3590 2.8227
H -0.4512 1.3281 0.9705
H 3.0301 0.5246 -0.4497
H 2.2190 0.5040 4.4329
O -1.7909 0.0996 -0.0314
Cl 2.3623 -1.5963 -1.8055
C 2.8348 0.5234 0.6093
C 2.3962 0.5150 3.3671
O 1.0679 -1.1886 0.4749
H -2.5288 -0.9629 -4.3165
F -1.6692 1.5400 3.1855
C -2.0097 0.6320 2.2366
C 0.8507 -1.1189 -0.8876
H -3.0000 0.5884 -3.6226
C 1.6528 -0.3160 2.5429
C -1.9041 -0.7053 -2.2665
H 3.9390 2.0095 3.4610
H -1.3161 0.2952 -4.0843
N -0.1520 -2.0851 -1.1365
H -1.5942 -0.3367 2.5098
C 1.8701 -0.3059 1.1676
H -2.0531 2.0445 0.6436
C 3.5711 1.3547 1.4511
H -0.7450 -2.1344 -0.3183
F -3.3613 0.5285 2.2415
H -1.7596 1.3726 -1.6502
H -2.8264 -1.0577 -1.7992
H 0.9057 -0.9843 2.9471
C -1.3746 0.3932 -1.3446
H 4.3211 2.0008 1.0174
S 0.4346 0.5727 -1.5011

Structure: C[C@H]1CN[C@](Cl)(Oc2ccccc2)S[C@@H]1OCC(F)F